# Isomers (calculated, isolated molecules, 298.15 K)

## C11H19F3NP (±0.011 eV)

isomer: enthalpy above the lowest of these (eV)
CP(C)[C@]12CCCC[C@H]1N(C(F)(F)F)CC2: 0.000
CP(C)[C@]12CCCC[C@@H]1N(C(F)(F)F)CC2: 0.147

## C12H16FNO2 (±0.03 eV)

CC(C)(C)[C@H](Nc1ccc(F)cc1)C(=O)O: 0.000
C[C@H](CCF)OC(=O)Cc1ccc(N)cc1: 0.036
CC(=O)O[C@H](CN(C)C)c1ccc(F)cc1: 0.750
COc1ccc(CC(=O)N(C)CCF)cc1: 0.938
OCC[C@H]1C[C@H](F)O[C@H]2c3c[nH]cc3C[C@@H]12: 1.081

## C6H9NO5S (±0.01 eV)

CS(=O)(=O)[C@H]1CC[C@H]([N+](=O)[O-])C1=O: 0.000
CS(=O)(=O)[C@H]1CC[C@@H]([N+](=O)[O-])C1=O: 0.090